Isomers of C10H13NO3S (calculated, gas phase, 298.15 K, from a machine-learned potential, ±0.7 kcal/mol)

isomer	enthalpy above the lowest of these (kcal/mol)
CNc1cccc(S(=O)(=O)CC(C)=O)c1	22.4
CC(=O)CNS(=O)(=O)c1cccc(C)c1	13.7
COc1ccc(/C(C[S@](C)=O)=N/O)cc1	69.3
COc1ccc([C@H]2N[C@@H]2S(C)(=O)=O)cc1	50.2
CS(=O)(=O)CC(=O)NCc1ccccc1	3.6
CCc1ccccc1S(=O)(=O)C/C=N/O	54.8
COc1ccc([C@H]2C[N@]2S(C)(=O)=O)cc1	47.4
CO/C(Cc1cccs1)=N/CCC(=O)O	12.5
C[S@](=O)[C@H](O)C(=O)Cc1ccc(N)cc1	24.7
COC(=O)CN(CS)c1cccc(O)c1	16.2
C[S@](=O)CCCc1ccc([N+](=O)[O-])cc1	83.4
CCc1ccc(S(C)(=O)=O)cc1C(N)=O	0.0